Computed effects of one substituent (gas phase, 298.15 K, ±0.02 eV)

Bond dissociation enthalpy:

substituent: molecule; product; bond dissociation enthalpy (eV)
chloro: OCOc1cccc(Cl)c1; [O]CO + Clc1c[c]ccc1; 4.336
mercapto: OCOc1cccc(S)c1; [O]CO + Sc1c[c]ccc1; 4.332
vinyl: C=Cc1cccc(OCO)c1; C=Cc1c[c]ccc1 + [O]CO; 4.339
methoxycarbonyl: COC(=O)c1cccc(OCO)c1; COC(=O)c1c[c]ccc1 + [O]CO; 4.340
cyano: N#Cc1cccc(OCO)c1; N#Cc1c[c]ccc1 + [O]CO; 4.363
isopropyl: CC(C)c1cccc(OCO)c1; CC(C)c1c[c]ccc1 + [O]CO; 4.333
H: OCOc1ccccc1; [O]CO + [c]1ccccc1; 4.327
acetamido: CC(=O)Nc1cccc(OCO)c1; CC(=O)Nc1c[c]ccc1 + [O]CO; 4.340
hydroxy: OCOc1cccc(O)c1; [O]CO + Oc1c[c]ccc1; 4.333
ethynyl: C#Cc1cccc(OCO)c1; C#Cc1c[c]ccc1 + [O]CO; 4.336
phenyl: OCOc1cccc(-c2ccccc2)c1; [O]CO + [c]1cccc(-c2ccccc2)c1; 4.338
methoxy: COc1cccc(OCO)c1; COc1c[c]ccc1 + [O]CO; 4.327

Deprotonation enthalpy:

substituent: molecule; product; deprotonation enthalpy (eV)
hydroxymethyl: CC(=O)CC(O)CCO; CC(=O)CC([O-])CCO; 15.261
chloro: CC(=O)CC(O)CCl; CC(=O)CC([O-])CCl; 15.450
methoxy: COCC(O)CC(C)=O; COCC([O-])CC(C)=O; 15.763
tert-butyl: CC(=O)CC(O)CC(C)(C)C; CC(=O)CC([O-])CC(C)(C)C; 15.717
nitro: CC(=O)CC(O)C[N+](=O)[O-]; CC(=O)CC([O-])C[N+](=O)[O-]; 15.278
methylsulfonyl: CC(=O)CC(O)CS(C)(=O)=O; CC(=O)CC([O-])CS(C)(=O)=O; 15.129
trifluoromethyl: CC(=O)CC(O)CC(F)(F)F; CC(=O)CC([O-])CC(F)(F)F; 15.505
hydroperoxy: CC(=O)CC(O)COO; CC(=O)CC([O-])COO; 15.038
aminomethyl: CC(=O)CC(O)CCN; CC(=O)CC([O-])CCN; 15.816
formyl: CC(=O)CC(O)CC=O; CC(=O)CC([O-])CC=O; 15.498
methyl: CCC(O)CC(C)=O; CCC([O-])CC(C)=O; 15.902
methylsulfonyloxy: CC(=O)CC(O)COS(C)(=O)=O; CC(=O)CC([O-])COS(C)(=O)=O; 15.108